**Conformers (calculated, isolated molecules, atoms numbered as in the SMILES, hydrogens last, ±0.004 eV)**

**C#C[C@@H]1C[C@@](C)([C@H](C)[N+](=O)[O-])[C@@H](NO)S[C@H]1S(=O)(=O)CC(=O)OC**

{"conformer": "1", "shape": "C4-C5-C7-C8 33°; C5-C7-N9-O10 -109°; C5-C12-N13-O14 -179°; C12-N13-O14-H38 130°; S15-C16-S17-O18 -156°; C2 on C3 axial; C6 on C5 axial; C7 on C5 equatorial; N13 on C12 axial; S17 on C16 axial; hydrogen bond N13-H···O19 1.96 Å", "delta_e_ev": 0.000}
{"conformer": "2", "shape": "C4-C5-C7-C8 -61°; C5-C7-N9-O10 80°; C5-C12-N13-O14 -165°; C12-N13-O14-H38 -105°; S15-C16-S17-O18 133°; hydrogen bond N13-H···O11 2.02 Å; hydrogen bond O14-H···O19 1.89 Å", "delta_e_ev": 0.068}
{"conformer": "3", "shape": "C4-C5-C7-C8 164°; C5-C7-N9-O10 110°; C5-C12-N13-O14 -167°; C12-N13-O14-H38 -84°; S15-C16-S17-O18 -170°; C2 on C3 axial; C6 on C5 axial; C7 on C5 equatorial; N13 on C12 axial; S17 on C16 axial; hydrogen bond N13-H···O19 2.00 Å; hydrogen bond O14-H···O22 1.95 Å", "delta_e_ev": 0.080}
{"conformer": "4", "shape": "C4-C5-C7-C8 -171°; C5-C7-N9-O10 -65°; C5-C12-N13-O14 -106°; C12-N13-O14-H38 120°; S15-C16-S17-O18 71°; hydrogen bond N13-H···O18 2.13 Å; hydrogen bond O14-H···O11 1.99 Å", "delta_e_ev": 0.092}
{"conformer": "5", "shape": "C4-C5-C7-C8 -80°; C5-C7-N9-O10 38°; C5-C12-N13-O14 -172°; C12-N13-O14-H38 120°; S15-C16-S17-O18 -164°; C2 on C3 axial; C6 on C5 axial; C7 on C5 equatorial; N13 on C12 axial; S17 on C16 axial; hydrogen bond N13-H···O19 1.97 Å", "delta_e_ev": 0.135}

**C=C(CO/C=C/CCl)C(F)(F)F**

{"conformer": "1", "shape": "C1-C2-C3-O4 1°; C2-C3-O4-C5 180°; C3-O4-C5-C6 2°; C5-C6-C7-Cl8 115°; C1-C2-C9-F10 121°", "delta_e_ev": 0.000}
{"conformer": "2", "shape": "C1-C2-C3-O4 10°; C2-C3-O4-C5 79°; C3-O4-C5-C6 -3°; C5-C6-C7-Cl8 112°; C1-C2-C9-F10 6°", "delta_e_ev": 0.008}
{"conformer": "3", "shape": "C1-C2-C3-O4 110°; C2-C3-O4-C5 178°; C3-O4-C5-C6 0°; C5-C6-C7-Cl8 -114°; C1-C2-C9-F10 -114°", "delta_e_ev": 0.050}
{"conformer": "4", "shape": "C1-C2-C3-O4 115°; C2-C3-O4-C5 179°; C3-O4-C5-C6 2°; C5-C6-C7-Cl8 114°; C1-C2-C9-F10 -111°", "delta_e_ev": 0.057}
{"conformer": "5", "shape": "C1-C2-C3-O4 0°; C2-C3-O4-C5 180°; C3-O4-C5-C6 0°; C5-C6-C7-Cl8 -1°; C1-C2-C9-F10 121°", "delta_e_ev": 0.065}

**C=C[C@@H](S/C=C/c1ccco1)C(C)(C)C**

{"conformer": "1", "shape": "C1-C2-C3-S4 113°; C2-C3-S4-C5 -67°; C3-S4-C5-C6 -149°; C5-C6-C7-C8 -178°; C2-C3-C12-C13 -63°", "delta_e_ev": 0.000}
{"conformer": "2", "shape": "C1-C2-C3-S4 115°; C2-C3-S4-C5 -64°; C3-S4-C5-C6 159°; C5-C6-C7-C8 179°; C2-C3-C12-C13 -63°", "delta_e_ev": 0.014}
{"conformer": "3", "shape": "C1-C2-C3-S4 116°; C2-C3-S4-C5 -62°; C3-S4-C5-C6 165°; C5-C6-C7-C8 -2°; C2-C3-C12-C13 57°", "delta_e_ev": 0.079}
{"conformer": "4", "shape": "C1-C2-C3-S4 107°; C2-C3-S4-C5 54°; C3-S4-C5-C6 150°; C5-C6-C7-C8 180°; C2-C3-C12-C13 175°", "delta_e_ev": 0.103}
{"conformer": "5", "shape": "C1-C2-C3-S4 123°; C2-C3-S4-C5 -145°; C3-S4-C5-C6 -154°; C5-C6-C7-C8 7°; C2-C3-C12-C13 -178°", "delta_e_ev": 0.133}